Geometry (computed, isolated molecules, Å, at the energy minimum):

27
C11H14O2
O -0.56 0.07 0.54
C 2.47 3.66 -0.65
C -1.87 -1.89 0.84
H 0.79 3.73 0.78
C 3.14 2.73 -1.56
H -3.05 -2.31 -1.05
H -1.45 -0.39 2.34
C -1.67 -0.46 1.27
C -0.28 1.36 0.80
C 1.31 3.07 0.10
C 0.88 1.81 -0.01
H -0.52 -3.83 -1.17
H -0.56 -3.50 1.76
C -2.03 -2.22 -0.66
H -2.55 0.14 1.07
H -1.47 -1.52 -1.27
H -2.70 -2.30 1.41
C 3.69 1.96 -2.30
H 3.19 4.05 0.07
H 2.12 4.52 -1.22
H -1.89 -4.35 -0.18
O -0.89 2.04 1.58
H 4.18 1.28 -2.96
H 1.35 1.10 -0.67
C -1.23 -3.52 -0.41
H 0.26 -2.35 0.68
C -0.67 -2.87 0.88

Structure: C#CC/C=C/C(=O)OCC1CCC1